**Electron affinities of radicals, calculated (gas phase, 298.15 K, from a machine-learned potential, ±0.02 eV)**

radical: anion, electron affinity (eV)
CCC(Cl)[N]C(C)=O: CCC(Cl)[N-]C(C)=O, 3.241